Bonds broken and formed (computed, gas phase, 298.15 K, bond dissociation enthalpies in kcal/mol, ±0.5 kcal/mol)

c1ccc2sccc2c1 + ClCl (chlorine) -> Cl (hydrogen chloride) + Clc1cccc2ccsc12: ΔH -29.5 kcal/mol
  broken: H-C in c1ccc2sccc2c1 113.4, Cl-Cl in ClCl (chlorine) 57.8
  formed: H-Cl in Cl (hydrogen chloride) 103.0, C-Cl in Clc1cccc2ccsc12 97.7